Calculated bond dissociation enthalpies (isolated molecules, 298.15 K, machine-learned potential, ±0.5 kcal/mol)

**Nc1ccc(N)nc1**

bond,radicals formed,bond dissociation enthalpy (kcal/mol)
C-H,Nc1c[c]c(N)nc1 + [H],112.6
C-H,Nc1[c]cc(N)nc1 + [H],112.5
C-H,Nc1[c]nc(N)cc1 + [H],107.0
C-N,Nc1cc[c]nc1 + [NH2],103.5
C-N,[NH2] + Nc1cc[c]cn1,103.0
N-H,[NH]c1ccc(N)cn1 + [H],89.4
N-H,[NH]c1ccc(N)nc1 + [H],86.3

**Nc1ccc(O)cn1**

bond,radicals formed,bond dissociation enthalpy (kcal/mol)
C-H,Nc1c[c]c(O)cn1 + [H],113.2
C-H,Nc1[c]cc(O)cn1 + [H],112.7
C-O,Nc1cc[c]cn1 + [OH],110.5
C-H,Nc1ccc(O)[c]n1 + [H],106.7
C-N,[NH2] + Oc1cc[c]nc1,104.0
N-H,[NH]c1ccc(O)cn1 + [H],91.6
O-H,Nc1ccc([O])cn1 + [H],81.0

**Nc1ccc(S)nc1**

bond,radicals formed,bond dissociation enthalpy (kcal/mol)
C-H,Nc1c[c]c(S)nc1 + [H],113.2
C-H,Nc1[c]cc(S)nc1 + [H],112.7
C-H,Nc1[c]nc(S)cc1 + [H],107.2
C-N,[NH2] + Sc1cc[c]cn1,104.2
N-H,[NH]c1ccc(S)nc1 + [H],88.9
C-S,Nc1cc[c]nc1 + [SH],85.1
S-H,Nc1ccc([S])nc1 + [H],81.8

**Nc1ccc([N+](=O)[O-])cn1**

bond,radicals formed,bond dissociation enthalpy (kcal/mol)
C-H,Nc1c[c]c([N+](=O)[O-])cn1 + [H],115.3
C-H,Nc1[c]cc([N+](=O)[O-])cn1 + [H],113.6
C-H,Nc1ccc([N+](=O)[O-])[c]n1 + [H],109.5
C-N,[NH2] + O=[N+]([O-])c1cc[c]nc1,108.4
N-H,[NH]c1ccc([N+](=O)[O-])cn1 + [H],98.2
C-N,Nc1cc[c]cn1 + O=[N+][O-],75.5

**Nc1ccc([N+](=O)[O-])nc1**

bond,radicals formed,bond dissociation enthalpy (kcal/mol)
C-H,Nc1c[c]c([N+](=O)[O-])nc1 + [H],114.9
C-H,Nc1[c]cc([N+](=O)[O-])nc1 + [H],113.6
C-H,Nc1[c]nc([N+](=O)[O-])cc1 + [H],107.8
C-N,[NH2] + O=[N+]([O-])c1cc[c]cn1,107.1
N-H,[NH]c1ccc([N+](=O)[O-])nc1 + [H],94.0
C-N,Nc1cc[c]nc1 + O=[N+][O-],69.1

**O=C(O)c1ccc(Br)cn1**

bond,radicals formed,bond dissociation enthalpy (kcal/mol)
C-H,O=C(O)c1[c]cc(Br)cn1 + [H],115.9
C-H,O=C(O)c1c[c]c(Br)cn1 + [H],114.1
O-H,[O]C(=O)c1ccc(Br)cn1 + [H],112.7
C-O,O=[C]c1ccc(Br)cn1 + [OH],112.6
C-H,O=C(O)c1ccc(Br)[c]n1 + [H],110.4
C-C,O=[C]O + Brc1cc[c]nc1,102.7
C-Br,O=C(O)c1cc[c]cn1 + [Br],81.9

**O=C(O)c1ccc(Br)nc1**

bond,radicals formed,bond dissociation enthalpy (kcal/mol)
C-H,O=C(O)c1c[c]c(Br)nc1 + [H],114.7
C-H,O=C(O)c1[c]cc(Br)nc1 + [H],114.0
O-H,[O]C(=O)c1ccc(Br)nc1 + [H],110.9
C-O,O=[C]c1ccc(Br)nc1 + [OH],110.2
C-H,O=C(O)c1[c]nc(Br)cc1 + [H],109.4
C-C,O=[C]O + Brc1cc[c]cn1,107.2
C-Br,O=C(O)c1cc[c]nc1 + [Br],77.5

**O=C(O)c1ccc(C(=O)O)nc1**

bond,radicals formed,bond dissociation enthalpy (kcal/mol)
C-H,O=C(O)c1c[c]c(C(=O)O)nc1 + [H],116.3
C-H,O=C(O)c1[c]cc(C(=O)O)nc1 + [H],114.1
O-H,[O]C(=O)c1ccc(C(=O)O)cn1 + [H],113.0
C-O,O=[C]c1ccc(C(=O)O)cn1 + [OH],112.9
O-H,[O]C(=O)c1ccc(C(=O)O)nc1 + [H],111.3
C-O,O=[C]c1ccc(C(=O)O)nc1 + [OH],110.6
C-H,O=C(O)c1[c]nc(C(=O)O)cc1 + [H],110.2
C-C,O=[C]O + O=C(O)c1cc[c]cn1,106.3
C-C,O=C(O)c1cc[c]nc1 + O=[C]O,101.8